Isomers, computed (isolated molecules, 298.15 K)

C4H5BrClF3 (±1.7 kJ/mol):

isomer	enthalpy above the lowest of these (kJ/mol)
FC(F)(F)C[C@H](Br)CCl	0
FC(F)(F)CC[C@H](Cl)Br	2
FC(F)(F)[C@H](Cl)CCBr	5

C6H11NOS (±0.8 kJ/mol):

isomer	enthalpy above the lowest of these (kJ/mol)
CS[C@H]1CC[C@@H]1C(N)=O	0
CS[C@H]1CC[C@H]1C(N)=O	7

C4H10O3SSi (±0.8 kJ/mol):

isomer	enthalpy above the lowest of these (kJ/mol)
CS(=O)(=O)CO/C=C/[SiH3]	0
CS(=O)(=O)CO/C=C\[SiH3]	1

C10H13N9O3S (±1.4 kJ/mol):

isomer	enthalpy above the lowest of these (kJ/mol)
CCO[C@H](Nc1nnoc1[C@@H](N)Oc1nnns1)c1cn[nH]c1	0
CCO[C@H](Nc1nnoc1[C@H](N)Oc1nnns1)c1cn[nH]c1	10